Geometry (calculated, isolated molecules, Å, at the energy minimum)

**CC(=O)O/C=C(\O)C1CC1, C7H10O3**

Rotational constants (GHz): 3.004, 0.656, 0.563

20
CC(=O)O/C=C(\O)C1CC1
C 0.064 1.916 3.358
C -0.500 1.616 2.004
O -1.541 2.022 1.565
O 0.338 0.803 1.311
C -0.052 0.440 0.023
C 0.742 -0.406 -0.634
O 1.896 -0.892 -0.094
C 0.477 -0.916 -1.989
C -0.231 -2.238 -2.143
C -0.919 -0.962 -2.534
H 0.198 0.989 3.912
H -0.612 2.575 3.890
H 1.040 2.385 3.253
H -0.958 0.876 -0.354
H 2.005 -0.496 0.776
H 1.271 -0.721 -2.696
H -0.561 -2.720 -1.236
H 0.109 -2.901 -2.924
H -1.724 -0.619 -1.903
H -1.043 -0.752 -3.585

**CC(=O)O/C=C(/c1ccncc1)C1CC1, C12H13NO2**

Rotational constants (GHz): 1.040, 0.347, 0.272

28
CC(=O)O/C=C(/c1ccncc1)C1CC1
C 0.950 -0.224 4.397
C -0.079 -0.485 3.344
O -1.140 -1.020 3.502
O 0.365 -0.026 2.136
C -0.471 -0.200 1.058
C -0.086 0.203 -0.159
C -1.013 0.040 -1.296
C -0.958 0.911 -2.385
C -1.852 0.750 -3.436
N -2.779 -0.209 -3.488
C -2.820 -1.049 -2.450
C -1.973 -0.972 -1.353
C 1.226 0.872 -0.383
C 2.145 0.352 -1.456
C 2.498 0.164 -0.009
H 1.194 0.836 4.418
H 1.861 -0.767 4.152
H 0.572 -0.546 5.360
H -1.424 -0.647 1.290
H -0.228 1.707 -2.417
H -1.819 1.426 -4.281
H -3.564 -1.833 -2.503
H -2.051 -1.712 -0.568
H 1.227 1.946 -0.239
H 1.811 -0.515 -2.007
H 2.708 1.070 -2.033
H 3.300 0.755 0.404
H 2.400 -0.829 0.403

**CC(C)(C)/C(=C/c1ccc([N+](=O)[O-])cc1)C1CC1, C15H19NO2**

Rotational constants (GHz): 1.040, 0.187, 0.176

37
CC(C)(C)/C(=C/c1ccc([N+](=O)[O-])cc1)C1CC1
C -0.710 3.296 -0.710
C 0.243 2.228 -1.264
C 1.674 2.710 -1.033
C 0.024 2.120 -2.778
C -0.052 0.903 -0.557
C 0.911 0.248 0.117
C 0.767 -0.937 0.982
C -0.259 -1.047 1.926
C -0.353 -2.156 2.753
C 0.596 -3.159 2.629
N 0.498 -4.339 3.494
O 1.349 -5.208 3.367
O -0.431 -4.385 4.288
C 1.641 -3.078 1.722
C 1.723 -1.956 0.910
C -1.463 0.413 -0.624
C -2.016 -0.181 -1.902
C -1.819 -1.046 -0.696
H -1.750 3.051 -0.922
H -0.591 3.404 0.368
H -0.494 4.258 -1.176
H 1.896 2.821 0.028
H 2.405 2.032 -1.473
H 1.801 3.684 -1.506
H 0.305 3.062 -3.252
H 0.641 1.329 -3.207
H -1.016 1.919 -3.022
H 1.927 0.613 0.051
H -0.984 -0.251 2.015
H -1.138 -2.252 3.486
H 2.363 -3.876 1.664
H 2.533 -1.872 0.199
H -2.177 1.024 -0.085
H -1.326 -0.327 -2.718
H -3.019 0.093 -2.193
H -2.687 -1.377 -0.147
H -1.011 -1.759 -0.735

**CC(C)(C)/C(=C/c1ccccc1)C1CC1, C15H20**

Rotational constants (GHz): 1.132, 0.364, 0.322

35
CC(C)(C)/C(=C/c1ccccc1)C1CC1
C -2.190 -2.142 -0.152
C -0.929 -1.787 -0.937
C -1.339 -1.554 -2.396
C 0.012 -2.998 -0.886
C -0.194 -0.576 -0.355
C -0.681 0.084 0.711
C -0.036 1.149 1.501
C 1.299 1.073 1.908
C 1.863 2.075 2.689
C 1.102 3.172 3.081
C -0.233 3.251 2.698
C -0.797 2.243 1.925
C 1.103 -0.213 -1.004
C 1.128 0.464 -2.358
C 1.573 1.208 -1.138
H -2.641 -3.035 -0.587
H -2.931 -1.343 -0.196
H -1.968 -2.353 0.894
H -0.474 -1.435 -3.044
H -1.966 -0.666 -2.488
H -1.911 -2.411 -2.754
H -0.501 -3.882 -1.268
H 0.327 -3.202 0.139
H 0.901 -2.841 -1.496
H -1.664 -0.185 1.074
H 1.892 0.219 1.614
H 2.896 1.997 2.997
H 1.542 3.950 3.688
H -0.836 4.095 3.005
H -1.838 2.304 1.637
H 1.896 -0.938 -0.867
H 0.179 0.754 -2.783
H 1.868 0.137 -3.073
H 0.922 1.986 -0.772
H 2.627 1.401 -1.005

**CC(C)(C)/C(=C/c1ccco1)C1CC1, C13H18O**

Rotational constants (GHz): 1.185, 0.444, 0.365

32
CC(C)(C)/C(=C/c1ccco1)C1CC1
C 2.640 0.996 0.082
C 1.851 -0.311 0.126
C 2.160 -1.003 1.462
C 2.367 -1.203 -1.010
C 0.339 -0.089 0.041
C -0.167 1.156 -0.064
C -1.543 1.593 0.056
C -2.671 1.148 0.684
C -3.674 2.145 0.484
C -3.088 3.127 -0.243
O -1.794 2.818 -0.508
C -0.530 -1.294 0.185
C -1.790 -1.475 -0.614
C -0.605 -2.339 -0.908
H 2.497 1.521 -0.863
H 2.362 1.665 0.896
H 3.703 0.773 0.179
H 1.812 -0.400 2.301
H 3.238 -1.142 1.564
H 1.690 -1.984 1.521
H 1.968 -2.212 -0.945
H 3.454 -1.269 -0.951
H 2.106 -0.787 -1.984
H 0.510 1.985 -0.218
H -2.765 0.230 1.233
H -4.690 2.133 0.837
H -3.437 4.065 -0.633
H -0.566 -1.707 1.187
H -2.031 -0.710 -1.335
H -2.643 -1.917 -0.121
H -0.627 -3.378 -0.614
H -0.078 -2.136 -1.827

**CC(C)(C)/C=C(/C#N)C1CC1, C10H15N**

Rotational constants (GHz): 1.718, 0.712, 0.593

26
CC(C)(C)/C=C(/C#N)C1CC1
C -0.020 -2.043 -0.512
C -1.103 -1.037 -0.109
C -1.589 -0.250 -1.331
C -2.290 -1.817 0.460
C -0.605 -0.102 0.974
C 0.414 0.777 0.924
C 0.663 1.552 2.112
N 0.900 2.198 3.045
C 1.323 1.056 -0.213
C 2.760 1.440 0.050
C 1.801 2.468 -0.462
H -0.425 -2.745 -1.242
H 0.851 -1.563 -0.953
H 0.316 -2.611 0.356
H -1.985 -0.939 -2.079
H -0.793 0.330 -1.793
H -2.384 0.440 -1.049
H -3.088 -1.141 0.767
H -2.691 -2.498 -0.291
H -1.989 -2.406 1.327
H -1.144 -0.145 1.914
H 1.152 0.460 -1.092
H 3.068 1.521 1.081
H 3.502 1.045 -0.626
H 1.881 2.782 -1.490
H 1.474 3.228 0.232